## Conformers of CN(C)[C@@H]1[C@@H]2[C@H]3CC[C@@H](C(=O)O)C[C@@H]3C[C@]2(OC(F)(F)F)[C@H]1Cl, computed (gas phase, atoms numbered as in the SMILES, hydrogens last, ±0.004 eV)

conformer: shape, energy above the lowest (eV)
1: C1-N2-C4-C5 -74°; C8-C9-C10-O11 134°; C9-C10-O12-H38 -178°; C15-C16-O17-C18 85°; C16-O17-C18-F19 -41°; C5 on C6 equatorial; C10 on C9 axial; C15 on C14 equatorial, 0.000
2: C1-N2-C4-C5 -75°; C8-C9-C10-O11 133°; C9-C10-O12-H38 -178°; C15-C16-O17-C18 -43°; C16-O17-C18-F19 90°; C5 on C6 equatorial; C10 on C9 axial; C15 on C14 equatorial, 0.037
3: C1-N2-C4-C5 57°; C8-C9-C10-O11 134°; C9-C10-O12-H38 -178°; C15-C16-O17-C18 -43°; C16-O17-C18-F19 90°; C5 on C6 equatorial; C10 on C9 axial; C15 on C14 equatorial, 0.202